# Calculated bond strengths (gas phase, 298.15 K, some bonds left out, ±0.5 kcal/mol)

## CN(C)c1ccc2nc(S(C)(=O)=O)[nH]c2c1

bond,radicals formed,bond dissociation enthalpy (kcal/mol)
C-N,[CH3] (methyl radical) + C[N]c1ccc2nc(S(C)(=O)=O)[nH]c2c1,69.0
C-N,C[N]C + CS(=O)(=O)c1nc2cc[c]cc2[nH]1,94.8
C-S,CN(C)c1ccc2n[c][nH]c2c1 + C[S](=O)=O,84.0
C-S,CN(C)c1ccc2nc([S](=O)=O)[nH]c2c1 + [CH3] (methyl radical),73.8
C-H,[CH2]N(C)c1ccc2nc(S(C)(=O)=O)[nH]c2c1 + [H] (hydrogen atom),90.1
C-H,CN(C)c1[c]cc2nc(S(C)(=O)=O)[nH]c2c1 + [H] (hydrogen atom),111.3
C-H,CN(C)c1c[c]c2nc(S(C)(=O)=O)[nH]c2c1 + [H] (hydrogen atom),114.4
C-H,[CH2]S(=O)(=O)c1nc2ccc(N(C)C)cc2[nH]1 + [H] (hydrogen atom),104.5
N-H,CN(C)c1ccc2c(c1)[N]C(S(C)(=O)=O)=N2 + [H] (hydrogen atom),91.6
C-H,CN(C)c1[c]c2[nH]c(S(C)(=O)=O)nc2cc1 + [H] (hydrogen atom),113.1

## CC(=O)NCCCCCC1CC1

bond,radicals formed,bond dissociation enthalpy (kcal/mol)
C-C,[CH3] (methyl radical) + O=[C]NCCCCCC1CC1,88.3
C-N,C[C]=O (acetyl radical) + [NH]CCCCCC1CC1,96.7
C-N,CC([NH])=O + [CH2]CCCCC1CC1,95.9
C-C,[CH2]NC(C)=O + [CH2]CCCC1CC1,83.3
C-C,[CH2]CNC(C)=O + [CH2]CCC1CC1,89.8
C-C,[CH2]CCNC(C)=O + [CH2]CC1CC1,89.0
C-C,[CH2]CCCNC(C)=O + [CH2]C1CC1,86.3
C-C,[CH2]CCCCNC(C)=O + [CH]1CC1,98.3
C-H,[CH2]C(=O)NCCCCCC1CC1 + [H] (hydrogen atom),99.3
N-H,CC(=O)[N]CCCCCC1CC1 + [H] (hydrogen atom),107.7
C-H,CC(=O)N[CH]CCCCC1CC1 + [H] (hydrogen atom),93.5
C-H,CC(=O)NC[CH]CCCC1CC1 + [H] (hydrogen atom),98.7
C-H,CC(=O)NCC[CH]CCC1CC1 + [H] (hydrogen atom),98.4
C-H,CC(=O)NCCC[CH]CC1CC1 + [H] (hydrogen atom),98.1
C-H,CC(=O)NCCCC[CH]C1CC1 + [H] (hydrogen atom),97.3
C-H,CC(=O)NCCCCC[C]1CC1 + [H] (hydrogen atom),106.4
C-H,CC(=O)NCCCCCC1[CH]C1 + [H] (hydrogen atom),108.7

## CC(=O)OC=NN

bond,radicals formed,bond dissociation enthalpy (kcal/mol)
C-C,[CH3] (methyl radical) + NN=CO[C]=O,94.6
C-O,C[C]=O (acetyl radical) + NN=C[O],61.7
C-O,CC([O])=O + [CH]=NN,95.1
N-N,CC(=O)OC=[N] + [NH2] (amino radical),67.8
C-H,[CH2]C(=O)OC=NN + [H] (hydrogen atom),98.3
C-H,CC(=O)O[C]=NN + [H] (hydrogen atom),109.1
N-H,CC(=O)OC=N[NH] + [H] (hydrogen atom),91.5

## CC(C)(C)C1CCC(CN)C1

bond,radicals formed,bond dissociation enthalpy (kcal/mol)
C-C,[CH3] (methyl radical) + C[C](C)C1CCC(CN)C1,86.9
C-C,C[C](C)C (tert-butyl radical) + NCC1C[CH]CC1,82.0
C-C,CC(C)(C)C1C[CH]CC1 + [CH2]N,79.1
C-N,[CH2]C1CCC(C(C)(C)C)C1 + [NH2] (amino radical),85.4
C-H,[CH2]C(C)(C)C1CCC(CN)C1 + [H] (hydrogen atom),101.6
C-H,CC(C)(C)[C]1CCC(CN)C1 + [H] (hydrogen atom),94.4
C-H,CC(C)(C)C1[CH]CC(CN)C1 + [H] (hydrogen atom),96.1
C-H,CC(C)(C)C1C[CH]C(CN)C1 + [H] (hydrogen atom),96.8
C-H,CC(C)(C)C1CC[C](CN)C1 + [H] (hydrogen atom),95.5
C-H,CC(C)(C)C1CCC([CH]N)C1 + [H] (hydrogen atom),92.3
N-H,CC(C)(C)C1CCC(C[NH])C1 + [H] (hydrogen atom),99.5
C-H,CC(C)(C)C1[CH]C(CN)CC1 + [H] (hydrogen atom),96.2

## C#Cc1cccc(OC[N+](=O)[O-])c1

bond,radicals formed,bond dissociation enthalpy (kcal/mol)
C-C,[C]#C + O=[N+]([O-])COc1c[c]ccc1,139.6
C-O,C#Cc1c[c]ccc1 + [O]C[N+](=O)[O-],101.0
C-O,C#Cc1cccc([O])c1 + [CH2][N+](=O)[O-],66.1
C-H,[C]#Cc1cccc(OC[N+](=O)[O-])c1 + [H] (hydrogen atom),131.4
C-H,C#Cc1[c]ccc(OC[N+](=O)[O-])c1 + [H] (hydrogen atom),115.1
C-H,C#Cc1c[c]cc(OC[N+](=O)[O-])c1 + [H] (hydrogen atom),113.3
C-H,C#Cc1cc[c]c(OC[N+](=O)[O-])c1 + [H] (hydrogen atom),113.0
C-H,C#Cc1cccc(O[CH][N+](=O)[O-])c1 + [H] (hydrogen atom),94.7
C-H,C#Cc1[c]c(OC[N+](=O)[O-])ccc1 + [H] (hydrogen atom),113.9
C-N,C#Cc1cccc(O[CH2])c1 + O=[N+][O-],57.4

## Cc1cnc(C)nn1

bond,radicals formed,bond dissociation enthalpy (kcal/mol)
C-C,[CH3] (methyl radical) + Cc1nc[c]nn1,102.3
C-C,Cc1cn[c]nn1 + [CH3] (methyl radical),104.6
C-H,[CH2]c1cnc(C)nn1 + [H] (hydrogen atom),91.7
C-H,Cc1[c]nc(C)nn1 + [H] (hydrogen atom),103.6
C-H,[CH2]c1ncc(C)nn1 + [H] (hydrogen atom),92.7

## CSCC(=O)C=C(O)CC(C)=O

bond,radicals formed,bond dissociation enthalpy (kcal/mol)
C-S,[CH3] (methyl radical) + CC(=O)CC(O)=CC(=O)C[S],75.3
C-S,C[S] + [CH2]C(=O)C=C(O)CC(C)=O,67.0
C-C,[CH2]SC + CC(=O)CC(O)=C[C]=O,81.3
C-C,CSC[C]=O + [CH]=C(O)CC(C)=O,109.7
C-O,CSCC(=O)C=[C]CC(C)=O + [OH] (hydroxyl radical),118.8
C-C,[CH2]C(O)=CC(=O)CSC + C[C]=O (acetyl radical),70.7
C-C,CSCC(=O)C=C(O)C[C]=O + [CH3] (methyl radical),85.8
C-H,[CH2]SCC(=O)C=C(O)CC(C)=O + [H] (hydrogen atom),94.5
C-H,CS[CH]C(=O)C=C(O)CC(C)=O + [H] (hydrogen atom),83.5
C-H,CSCC(=O)[C]=C(O)CC(C)=O + [H] (hydrogen atom),116.4
O-H,CSCC(=O)C=C([O])CC(C)=O + [H] (hydrogen atom),91.3
C-H,CSCC(=O)C=C(O)[CH]C(C)=O + [H] (hydrogen atom),84.5
C-H,[CH2]C(=O)CC(O)=CC(=O)CSC + [H] (hydrogen atom),95.9

## COC(=O)Cc1ccc(C(F)(F)F)cc1

bond,radicals formed,bond dissociation enthalpy (kcal/mol)
C-O,[CH3] (methyl radical) + [O]C(=O)Cc1ccc(C(F)(F)F)cc1,88.1
C-O,C[O] (methoxy radical) + O=[C]Cc1ccc(C(F)(F)F)cc1,100.3
C-C,CO[C]=O + [CH2]c1ccc(C(F)(F)F)cc1,80.5
C-C,[CH2]C(=O)OC + FC(F)(F)c1cc[c]cc1,98.6
C-C,COC(=O)Cc1cc[c]cc1 + F[C](F)F,110.8
C-F,COC(=O)Cc1ccc([C](F)F)cc1 + [F] (fluorine atom),119.3
C-H,[CH2]OC(=O)Cc1ccc(C(F)(F)F)cc1 + [H] (hydrogen atom),99.7
C-H,COC(=O)[CH]c1ccc(C(F)(F)F)cc1 + [H] (hydrogen atom),84.7
C-H,COC(=O)Cc1[c]cc(C(F)(F)F)cc1 + [H] (hydrogen atom),113.5
C-H,COC(=O)Cc1c[c]c(C(F)(F)F)cc1 + [H] (hydrogen atom),114.2